Enthalpies of isomers (computed, isolated molecules, 298.15 K):

**C15H18ClNO (±1.2 kJ/mol)**

isomer: relative enthalpy (kJ/mol)
C[C@H]1[C@H](Cl)CC[C@@]1(/C=C/c1ccccc1)C(N)=O: 0
C[C@H]1[C@H](Cl)CC[C@]1(/C=C/c1ccccc1)C(N)=O: 7
C[C@H]1[C@H](Cl)CC[C@@]1(/C=C\c1ccccc1)C(N)=O: 11
C[C@H]1[C@H](Cl)CC[C@]1(/C=C\c1ccccc1)C(N)=O: 17

**C10H17NO2 (±1 kJ/mol)**

C=C[C@H](CC)OC/C=C\NC(C)=O: 0
C=C[C@H](CC)OC/C=C/NC(C)=O: 10

**C7H9N7O3 (±3 kJ/mol)**

CCn1nnc(C(=O)Oc2nn[nH]n2)c1OC: 0
CCOC(=O)n1cc(N(C)c2nnno2)nn1: 16

**C8H8O3 (±0.9 kJ/mol)**

COC(=O)/C=C/c1ccco1: 0
COC(=O)/C=C\c1ccco1: 13

**C16H22N6O (±1.4 kJ/mol)**

CN(C)C[C@]12C[C@H](NC(=O)c3ncccn3)[C@@]1(C)CCN2C#N: 0
CN(C)C[C@]12C[C@@H](NC(=O)c3ncccn3)[C@@]1(C)CCN2C#N: 3
CN(C)C[C@]12C[C@@H](NC(=O)c3ncccn3)[C@]1(C)CCN2C#N: 149
CN(C)C[C@]12C[C@H](NC(=O)c3ncccn3)[C@]1(C)CCN2C#N: 156

**C7H7NO3 (±0.9 kJ/mol)**

N#C[C@H](O)/C=C\C(=O)[C@@H]1CO1: 0
N#C[C@H](O)/C=C\C(=O)[C@H]1CO1: 2
N#C[C@H](O)/C=C/C(=O)[C@H]1CO1: 2
N#C[C@H](O)/C=C/C(=O)[C@@H]1CO1: 2

**C5H8BrN (±0.7 kJ/mol)**

CC/C=C/C=N/Br: 0
CC/C=C/C=N\Br: 2
CC/C=C\C=N\Br: 8
CC/C=C\C=N/Br: 11

**C6H7NO3S (±2 kJ/mol)**

COC(=O)c1nc(CO)cs1: 0
COC(=O)c1coc(SC)n1: 22
COC(=O)c1nc(OC)cs1: 26
COC(=O)c1nc(SC)co1: 43
C=Cc1nc(S(C)(=O)=O)co1: 117
C=Cc1coc(S(C)(=O)=O)n1: 145